Calculated positions (nm) and forces (kJ/mol/nm, ±9), distorted molecules. Atoms in the order of the SMILES, hydrogens last

CC(C)[C@H](CF)c1ccccc1

Energy above the relaxed shape: 305.6 kJ/mol

atom  x (nm)   y (nm)   z (nm)   Fx (kJ/mol/nm)  Fy (kJ/mol/nm)  Fz (kJ/mol/nm)
C1    0.0177   -0.2891  0.0766   787             286             4638
C2    -0.0332  -0.1579  0.0395   -1921           1211            -4221
C3    -0.0694  -0.1697  -0.1146  -1601           -4724           219
C4    0.0672   -0.0475  0.0350   1651            1559            1767
C5    0.1188   -0.0236  0.1848   4898            -3811           -3891
F6    0.0393   -0.0175  0.2838   -4228           -60             3010
C7    0.0167   0.0879   -0.0160  -239            -418            578
C8    0.0815   0.1510   -0.1252  -533            -1659           1721
C9    0.0362   0.2704   -0.1699  -3172           871             1403
C10   -0.0846  0.3259   -0.1051  2555            3479            -4904
C11   -0.1401  0.2605   -0.0033  -3100           4361            1577
C12   -0.0909  0.1530   0.0523   2514            -4893           1088
H13   0.1029   -0.3205  0.0237   1331            33              -657
H14   0.0418   -0.2805  0.1903   108             -586            -1682
H15   -0.0477  -0.3706  0.0724   -1491           -823            -322
H16   -0.1259  -0.1197  0.0911   895             -798            -245
H17   0.0067   -0.2082  -0.1870  274             635             1094
H18   -0.1464  -0.2648  -0.1281  1216            2461            401
H19   -0.1104  -0.0838  -0.1554  -968            1524            -678
H20   0.1563   -0.0821  -0.0318  -1202           644             1390
H21   0.1823   0.0569   0.1959   1387            1981            -577
H22   0.1897   -0.1154  0.2010   -1017           1231            -106
H23   0.1665   0.0982   -0.1652  116             130             -379
H24   0.0785   0.3077   -0.2571  570             1191            -1130
H25   -0.1251  0.4396   -0.1451  1055            -3501           1225
H26   -0.2144  0.3209   0.0516   -55             -682            -309
H27   -0.1285  0.1101   0.1480   171             362             -1006

CP(C)[C@H]1COO1

Energy above the relaxed shape: 265.4 kJ/mol

atom  x (nm)   y (nm)   z (nm)   Fx (kJ/mol/nm)  Fy (kJ/mol/nm)  Fz (kJ/mol/nm)
C1    0.1157   -0.0990  -0.0982  -5823           -2879           2127
P2    -0.0433  0.0175   -0.0949  241             -3636           -3040
C3    0.0379   0.1677   -0.1055  -1774           3601            -6002
C4    -0.0921  0.0139   0.0723   1147            3407            251
C5    -0.1124  -0.1118  0.1359   -2675           869             4535
O6    -0.0266  -0.0709  0.2526   292             604             -1778
O7    0.0262   0.0502   0.1523   -725            -1734           1621
H8    0.0747   -0.2159  -0.0861  1178            2956            173
H9    0.1701   -0.0628  -0.0185  1752            212             1268
H10   0.1472   -0.0986  -0.1934  1654            533             -3064
H11   0.1154   0.1920   -0.0449  1827            895             2227
H12   0.0936   0.1777   -0.2240  -1766           -440            3183
H13   -0.0548  0.2461   -0.1151  2521            -1207           543
H14   -0.1644  0.0957   0.0951   -31             -873            -298
H15   -0.2163  -0.1250  0.1759   774             11              -340
H16   -0.0856  -0.1995  0.0931   1409            -2315           -1407

C=C(C)CC=S

Energy above the relaxed shape: 185.2 kJ/mol

atom  x (nm)   y (nm)   z (nm)   Fx (kJ/mol/nm)  Fy (kJ/mol/nm)  Fz (kJ/mol/nm)
C1    0.1234   -0.0366  0.1309   2468            485             -1609
C2    0.0676   0.0174   0.0269   -7385           -576            -392
C3    0.0908   0.0409   -0.1157  5575            -207            2794
C4    -0.0987  0.0303   0.0552   1877            1134            -4402
C5    -0.1853  -0.0663  -0.0184  1294            -2315           -561
S6    -0.2822  -0.0430  -0.1482  330             278             737
H7    0.2253   -0.0525  0.1204   2019            -618            187
H8    0.0870   -0.0384  0.2258   -1392           -322            2129
H9    0.2026   0.0268   -0.1172  -595            -341            -844
H10   0.0475   -0.0124  -0.1891  -1753           -2323           -1785
H11   0.0885   0.1384   -0.1451  -748            2894            -291
H12   -0.1123  0.0244   0.1539   -593            -170            3688
H13   -0.1193  0.1283   0.0143   -463            445             333
H14   -0.1602  -0.1771  0.0045   -634            1634            17

CC(C)/C=C/C=N/[Si](C)(C)C

Energy above the relaxed shape: 96.0 kJ/mol

atom  x (nm)   y (nm)   z (nm)   Fx (kJ/mol/nm)  Fy (kJ/mol/nm)  Fz (kJ/mol/nm)
C1    -0.0652  -0.3277  0.2916   -1              5               97
C2    0.0497   -0.2304  0.2654   257             193             -112
C3    0.1006   -0.1713  0.3968   2637            2148            -657
C4    0.0050   -0.1214  0.1734   -14             20              -32
C5    0.0566   -0.0953  0.0526   -14             -7              6
C6    0.0064   0.0138   -0.0306  -12             -4              54
N7    0.0540   0.0403   -0.1455  0               11              -32
Si8   -0.0075  0.1715   -0.2439  4               0               -12
C9    0.0904   0.1729   -0.4018  2               -13             17
C10   -0.1883  0.1420   -0.2798  -5              -3              26
C11   0.0144   0.3328   -0.1524  0               4               -13
H12   -0.1011  -0.3723  0.1990   28              26              8
H13   -0.0333  -0.4077  0.3583   -2              -17             9
H14   -0.1488  -0.2759  0.3389   -16             -1              0
H15   0.1313   -0.2845  0.2169   -12             1               12
H16   0.2091   -0.0831  0.3746   -3325           -2693           709
H17   0.0212   -0.1155  0.4466   207             201             -45
H18   0.1335   -0.2503  0.4641   246             128             -17
H19   -0.0767  -0.0590  0.2095   3               4               5
H20   0.1378   -0.1540  0.0115   4               -4              6
H21   -0.0761  0.0709   0.0154   8               -9              -10
H22   0.0578   0.2531   -0.4681  -6              9               -10
H23   0.1965   0.1870   -0.3811  3               -2              -1
H24   0.0792   0.0783   -0.4549  2               4               4
H25   -0.2472  0.1406   -0.1879  11              -3              -14
H26   -0.2026  0.0462   -0.3300  -2              -5              -5
H27   -0.2290  0.2201   -0.3442  -4              10              -9
H28   -0.0432  0.3336   -0.0598  0               3               7
H29   0.1192   0.3488   -0.1268  4               1               2
H30   -0.0186  0.4173   -0.2131  -3              -8              7

C#CCCC(=N)OCC(N)=O

Energy above the relaxed shape: 419.6 kJ/mol

atom  x (nm)   y (nm)   z (nm)   Fx (kJ/mol/nm)  Fy (kJ/mol/nm)  Fz (kJ/mol/nm)
C1    0.2871   0.1220   -0.0692  -188            1301            -775
C2    0.2185   0.0928   0.0282   2767            1323            -4261
C3    0.1588   0.0410   0.1390   2607            -3819           4394
C4    0.1147   -0.1100  0.1282   -4272           3623            2634
C5    0.0031   -0.0966  0.0260   1003            -2161           3728
N6    0.0014   -0.1424  -0.0856  3597            -2278           -6907
O7    -0.1097  -0.0658  0.0794   -4649           2383            1036
C8    -0.2356  -0.0567  -0.0113  2063            921             -114
C9    -0.2509  0.0789   -0.0917  12803           -6806           814
N10   -0.1199  0.1179   -0.1440  -15269          10570           2129
O11   -0.3415  0.1414   -0.0888  -9092           6087            -332
H12   0.3322   0.1782   -0.1580  -854            -1388           1857
H13   0.0840   0.0962   0.1748   -3312           2057            943
H14   0.2305   0.0471   0.2285   -463            -77             -1186
H15   0.1889   -0.1645  0.0900   2719            -2239           -1099
H16   0.0685   -0.1486  0.2338   1274            868             -2594
H17   0.1015   -0.1751  -0.1206  -2648           875             1031
H18   -0.2280  -0.1398  -0.0780  -210            -517            -274
H19   -0.3212  -0.0535  0.0502   -506            -559            1133
H20   -0.0583  0.0642   -0.1520  11417           -9730           -1949
H21   -0.1380  0.2059   -0.1912  1213            -433            -209

COCC[C@](O)(OC)C(=O)OC

Energy above the relaxed shape: 436.8 kJ/mol

atom  x (nm)   y (nm)   z (nm)   Fx (kJ/mol/nm)  Fy (kJ/mol/nm)  Fz (kJ/mol/nm)
C1    0.1722   -0.0301  0.3412   -3890           -2066           1396
O2    0.1011   -0.0796  0.2188   4193            369             2537
C3    -0.0270  -0.0432  0.2274   -4005           -722            -2879
C4    -0.0861  -0.0821  0.0813   -2038           5282            1964
C5    -0.0115  -0.0009  -0.0320  -192            -2875           6019
O6    0.1182   -0.0312  -0.0305  -360            324             -8656
O7    -0.0317  0.1249   0.0031   -773            3415            205
C8    0.0174   0.2086   -0.0940  -1597           6156            -2123
C9    -0.0770  -0.0299  -0.1511  -7131           -1997           -8175
O10   -0.2098  -0.0468  -0.1631  6773            830             809
O11   0.0011   -0.0318  -0.2709  -1411           -484            3362
C12   -0.0735  -0.0646  -0.3888  1488            1144            254
H13   0.1191   -0.0964  0.4232   968             1558            -1007
H14   0.2711   -0.0590  0.3481   1973            -529            -736
H15   0.1600   0.0761   0.3688   -250            -383            -749
H16   -0.0359  0.0621   0.2294   -255            1307            552
H17   -0.0936  -0.0894  0.3067   1056            170             -548
H18   -0.0751  -0.1773  0.0643   784             -5131           -777
H19   -0.1996  -0.0617  0.0746   1857            -36             198
H20   0.1553   -0.0443  0.0456   2338            -1079           6885
H21   -0.0019  0.3321   -0.0508  1049            -3634           -978
H22   -0.0526  0.2239   -0.1989  1650            -1083           2687
H23   0.1228   0.1897   -0.1240  -804            183             377
H24   0.0047   -0.0570  -0.4617  151             -389            -633
H25   -0.1405  0.0149   -0.4072  -1119           535             -199
H26   -0.1196  -0.1595  -0.3862  -455            -863            216

CC(C)(C)[C@H]1N[C@H]1c1ccco1

Energy above the relaxed shape: 632.1 kJ/mol

atom  x (nm)   y (nm)   z (nm)   Fx (kJ/mol/nm)  Fy (kJ/mol/nm)  Fz (kJ/mol/nm)
C1    0.0968   -0.0987  -0.0488  10923           2262            9386
C2    0.0732   -0.0745  0.1162   -2101           2534            -4572
C3    -0.0427  -0.1667  0.1630   2600            -528            -1264
C4    0.1984   -0.0745  0.1961   903             -3440           -2273
C5    0.0204   0.0704   0.1227   628             967             1107
N6    0.0817   0.1858   0.0345   5341            521             1741
C7    -0.0464  0.1633   0.0299   -10054          -992            674
C8    -0.1126  0.1015   -0.0940  6675            5513            -3157
C9    -0.0602  0.1291   -0.2265  -2625           -1023           2314
C10   -0.1608  0.0602   -0.3130  10871           6623            -10271
C11   -0.2298  0.0029   -0.2378  -14234          -9437           8361
O12   -0.2204  0.0376   -0.1014  -2686           -3174           -364
H13   0.1726   -0.0368  -0.0969  -498            234             255
H14   0.1357   -0.1947  -0.0413  1581            -1964           -34
H15   0.0253   -0.1191  -0.0946  -11440          -1676           -6850
H16   -0.0099  -0.2732  0.1584   -427            741             301
H17   -0.0623  -0.1313  0.2576   -505            12              2593
H18   -0.1326  -0.1506  0.1101   -697            67              -1039
H19   0.2340   -0.1799  0.1893   -11             292             331
H20   0.2809   -0.0232  0.1506   20              917             -1
H21   0.1825   -0.0581  0.2962   -255            873             2208
H22   0.0056   0.1034   0.2261   211             14              -163
H23   0.1074   0.2610   0.1011   -231            -537            -930
H24   -0.1353  0.2402   0.0879   2538            -1908           -1564
H25   0.0212   0.1907   -0.2533  636             294             -125
H26   -0.1518  0.0462   -0.4295  -353            383             2673
H27   -0.3310  -0.0744  -0.2573  3188            2431            661

C[S@](=O)[C@H]1NC(=O)[C@@H]1CC#N

Energy above the relaxed shape: 133.0 kJ/mol

atom  x (nm)   y (nm)   z (nm)   Fx (kJ/mol/nm)  Fy (kJ/mol/nm)  Fz (kJ/mol/nm)
C1    0.1952   -0.1478  0.0178   1625            1578            -382
S2    0.0599   -0.1401  0.1381   2277            3063            -1315
O3    0.0099   -0.2715  0.1537   -1436           -3400           598
C4    -0.0463  -0.0589  0.0205   -1377           2352            4433
N5    -0.1812  -0.0488  0.0947   4567            4135            -3844
C6    -0.1759  0.0891   0.0911   -330            -197            478
O7    -0.2490  0.1739   0.1314   -705            557             288
C8    -0.0417  0.0985   0.0216   -420            -191            -1480
C9    -0.0464  0.1715   -0.1258  -1239           -4843           2829
C10   0.0776   0.1409   -0.1823  2181            386             -1547
N11   0.1833   0.1277   -0.2283  -332            -255            226
H12   0.2817   -0.1966  0.0657   -353            270             -93
H13   0.2279   -0.0426  -0.0199  -575            -1550           975
H14   0.1731   -0.2022  -0.0733  -533            -317            97
H15   -0.0520  -0.1045  -0.0683  -113            -1768           -3237
H16   -0.2307  -0.1152  0.1354   -2784           -3285           2175
H17   0.0327   0.1491   0.0829   149             -371            40
H18   -0.1284  0.1176   -0.1738  37              647             -359
H19   -0.0617  0.2687   -0.1044  -639            3190            118